Bonds broken and formed (computed, gas phase, 298.15 K, bond dissociation enthalpies in kJ/mol, ±1.8 kJ/mol)

N#CCCCBr + N (ammonia) -> NCBr + CCC#N; broken C-C in N#CCCCBr 381, N-H in N (ammonia) 449; formed C-N in NCBr 377, C-H in CCC#N 430; ΔH 830 - 807 = 23 kJ/mol